Computed conformers of O=C(O)CC(=S)c1ccco1 (gas phase, atoms numbered as in the SMILES, hydrogens last, machine-learned potential, ±0.1 kcal/mol):

| conformer | shape | ΔE (kcal/mol) |
| --- | --- | --- |
| 1 | O1-C2-O3-H12 0°; O1-C2-C4-C5 -6°; C2-C4-C5-S6 110°; C4-C5-C7-C8 176° | 0.00 |
| 2 | O1-C2-O3-H12 0°; O1-C2-C4-C5 154°; C2-C4-C5-S6 117°; C4-C5-C7-C8 179° | 0.58 |
| 3 | O1-C2-O3-H12 -1°; O1-C2-C4-C5 120°; C2-C4-C5-S6 116°; C4-C5-C7-C8 -1° | 1.10 |
| 4 | O1-C2-O3-H12 -1°; O1-C2-C4-C5 6°; C2-C4-C5-S6 103°; C4-C5-C7-C8 0° | 1.70 |
| 5 | O1-C2-O3-H12 2°; O1-C2-C4-C5 8°; C2-C4-C5-S6 -104°; C4-C5-C7-C8 1° | 1.73 |

17
O=C(O)CC(=S)c1ccco1 conformer 1, 0.00 kcal/mol
O 2.2683 0.4233 0.4069
C 1.9920 0.5671 -0.7519
O 2.8469 0.2830 -1.7548
C 0.6890 1.0979 -1.2987
C -0.3322 1.3171 -0.2136
S -0.7876 2.8151 0.2445
C -0.8749 0.1318 0.3935
C -1.7477 -0.0770 1.4277
C -1.8709 -1.4825 1.5742
C -1.0695 -2.0325 0.6210
O -0.4587 -1.0742 -0.1072
H 3.6603 -0.0270 -1.3367
H 0.8926 2.0394 -1.8040
H 0.3247 0.3858 -2.0401
H -2.2224 0.6985 2.0012
H -2.4691 -2.0193 2.2882
H -0.8407 -3.0466 0.3498

17
O=C(O)CC(=S)c1ccco1 conformer 2, 0.58 kcal/mol
O 0.9042 -2.6901 -1.4970
C 0.4695 -2.1589 -0.5123
O -0.8193 -2.2489 -0.1350
C 1.3019 -1.3674 0.4716
C 0.5401 -0.3224 1.2487
S 0.3923 -0.3865 2.8722
C -0.0361 0.7442 0.4724
C -0.7963 1.8374 0.7905
C -1.0769 2.5027 -0.4311
C -0.4703 1.7727 -1.4071
O 0.1670 0.7042 -0.8827
H -1.2604 -2.7915 -0.8012
H 1.7361 -2.0759 1.1748
H 2.1071 -0.9100 -0.1013
H -1.1049 2.1068 1.7844
H -1.6504 3.4007 -0.5733
H -0.4033 1.8829 -2.4736

17
O=C(O)CC(=S)c1ccco1 conformer 3, 1.10 kcal/mol
O 2.0300 -1.8502 -0.2571
C 1.4803 -1.4224 0.7240
O 0.7850 -2.1974 1.5725
C 1.4869 0.0216 1.1678
C 0.0954 0.6165 1.2549
S -0.5340 1.1175 2.6719
C -0.6000 0.7079 -0.0024
C -0.2192 0.3598 -1.2759
C -1.3155 0.6720 -2.1228
C -2.2763 1.1854 -1.3076
O -1.8637 1.2157 -0.0244
H 0.8257 -3.0959 1.2208
H 1.9380 0.0765 2.1554
H 2.0959 0.5763 0.4567
H 0.7236 -0.0761 -1.5584
H -1.3845 0.5345 -3.1865
H -3.2676 1.5582 -1.4890

17
O=C(O)CC(=S)c1ccco1 conformer 4, 1.70 kcal/mol
O -2.3217 -0.3914 -0.2223
C -1.9735 -0.5025 0.9202
O -2.6084 -1.2916 1.8111
C -0.7975 0.1845 1.5731
C -0.1243 1.1812 0.6637
S -0.3722 2.7822 0.8472
C 0.7255 0.6196 -0.3505
C 1.0516 -0.6807 -0.6464
C 1.9226 -0.6360 -1.7660
C 2.0635 0.6834 -2.0677
O 1.3500 1.4556 -1.2245
H -3.3489 -1.6929 1.3389
H -1.1590 0.6940 2.4632
H -0.1021 -0.5915 1.8998
H 0.6974 -1.5575 -0.1338
H 2.3787 -1.4621 -2.2807
H 2.6183 1.2056 -2.8252